## Proton affinities, calculated (isolated molecules, 298.15 K, ±0.6 kcal/mol)

### COC(O)C(C)c1ncnn1C(N)=O

ion formed: atom | proton affinity (kcal/mol)
COC(O)C(C)c1[nH+]cnn1C(N)=O: N | 225.2
COC(O)C(C)c1ncnn1C(N)=[OH+]: O | 212.8
COC(O)C(C)c1nc[nH+]n1C(N)=O: N | 211.5

### COC(O)CC1CSCSC1

COC(O)CC1CSC[SH+]C1: S | 207.2